## Computed reaction energies (gas phase, 298.15 K, ±3 kJ/mol)

reaction: reaction enthalpy (kJ/mol)
N=C(CCl)CC1CC1 + [H][H] (hydrogen) → CCCCC(=N)CCl: -150
N=C(CCl)CC1CC1 + O (water) → N=C(CO)CC1CC1 + Cl (hydrogen chloride): 23
ONc1nccnn1 + ClCl (chlorine) → ONc1nncc(Cl)n1 + Cl (hydrogen chloride): -126
ONc1nccnn1 + O[N+](=O)[O-] (nitric acid) → O=[N+]([O-])c1cnnc(NO)n1 + O (water): -100
COC1CCCNC1 + ClCl (chlorine) → COC1CCC(Cl)NC1 + Cl (hydrogen chloride): -152
COC1CCCNC1 + ClCl (chlorine) → COC1CCCNC1Cl + Cl (hydrogen chloride): -149